Computed positions (Å), a relaxed molecule. Atoms in no particular order

atom x y z
H1 0.727 1.752 -2.313
H2 2.234 0.840 -2.169
C3 1.433 1.315 -1.608
C4 -1.864 -0.055 1.629
H5 -2.162 0.991 1.593
O6 -0.262 0.750 0.024
F7 -2.938 -0.822 1.303
H8 1.857 2.121 -1.011
F9 -1.553 -0.370 2.914
C10 0.960 -1.021 -0.546
C11 -0.724 -0.324 0.722
C12 0.769 0.308 -0.748
H13 -0.169 -2.419 0.821
C14 -0.015 -1.436 0.415
H15 1.706 -1.630 -1.024

Bonds of each atom but hydrogen, with their lengths:
C3: H1 1.089, H2 1.087, H8 1.089, C12 1.481
C4: H5 1.088, F7 1.359, F9 1.359, C11 1.481
O6: C11 1.362, C12 1.362
F7: C4 1.359
F9: C4 1.359
C10: C12 1.358, C14 1.431, H15 1.075
C11: C4 1.481, O6 1.362, C14 1.354
C12: C3 1.481, O6 1.362, C10 1.358
C14: C10 1.431, C11 1.354, H13 1.075

Aromatic bonds: O6:C11, O6:C12, C10:C12, C10:C14, C11:C14

SMILES: Cc1ccc(C(F)F)o1

Atoms in the order of the SMILES: C3, C12, C10, C14, C11, C4, F9, F7, O6